Acidities, calculated (isolated molecules, 298.15 K, machine-learned potential, ±0.02 eV)

**NC(=O)CCP(=O)(O)O**

ion formed	atom	deprotonation enthalpy (eV)
NC(=O)CCP(=O)([O-])O	O	13.994

**NCCCC(F)(F)F**

ion formed	atom	deprotonation enthalpy (eV)
[NH-]CCCC(F)(F)F	N	16.815

**NCCCC(F)F**

ion formed	atom	deprotonation enthalpy (eV)
[NH-]CCCC(F)F	N	16.815

**NCCCC1CCC1**

ion formed	atom	deprotonation enthalpy (eV)
[NH-]CCCC1CCC1	N	17.166

**NCCCC1CO1**

ion formed	atom	deprotonation enthalpy (eV)
[NH-]CCCC1CO1	N	17.029